Calculated positions (Å), displacements from the relaxed shape (Å), forces (eV/Å, ±0.009) and work on the way back, half of force times distance (eV), distorted molecules. Atoms in the order of the SMILES, hydrogens last

C=CC/C=C(\C)c1ccc(OC)cc1

C1: at (-1.773, 3.636, -0.887); moved by (0.000, 0.000, 0.000); force (-0.016, -0.004, 0.015); work (0.000)
C2: at (-0.780, 3.837, -1.751); moved by (0.000, 0.000, 0.000); force (-0.011, 0.010, -0.005); work (0.000)
C3: at (0.383, 2.908, -1.980); moved by (0.000, 0.000, 0.000); force (0.014, 0.010, 0.039); work (0.000)
C4: at (0.460, 1.754, -1.026); moved by (0.000, 0.000, 0.000); force (0.007, 0.011, -0.001); work (0.000)
C5: at (-0.159, 0.570, -1.164); moved by (0.000, 0.000, 0.000); force (0.004, 0.009, -0.010); work (0.000)
C6: at (-1.081, 0.269, -2.311); moved by (0.000, 0.000, 0.000); force (0.007, -0.004, -0.006); work (0.000)
C7: at (0.016, -0.495, -0.150); moved by (0.000, 0.000, 0.000); force (0.007, -0.021, 0.013); work (0.000)
C8: at (-1.013, -1.405, 0.131); moved by (0.000, 0.000, 0.000); force (0.011, 0.020, -0.004); work (0.000)
C9: at (-0.866, -2.389, 1.093); moved by (0.000, 0.000, 0.000); force (-0.002, -0.009, 0.000); work (0.000)
C10: at (0.330, -2.504, 1.801); moved by (0.000, 0.000, 0.000); force (0.012, -0.019, 0.018); work (0.000)
O11: at (0.384, -3.504, 2.722); moved by (0.000, 0.000, 0.000); force (-0.115, -0.013, -0.080); work (0.000)
C12: at (1.585, -3.630, 3.457); moved by (0.000, 0.000, 0.000); force (-0.575, -2.843, -1.747); work (0.000)
C13: at (1.376, -1.628, 1.525); moved by (0.000, 0.000, 0.000); force (0.020, -0.006, 0.019); work (0.000)
C14: at (1.210, -0.643, 0.556); moved by (0.000, 0.000, 0.000); force (0.008, 0.034, -0.024); work (0.000)
H15: at (-1.804, 2.755, -0.260); moved by (0.000, 0.000, 0.000); force (0.004, 0.002, -0.004); work (0.000)
H16: at (-2.576, 4.353, -0.788); moved by (0.000, 0.000, 0.000); force (0.009, -0.002, -0.005); work (0.000)
H17: at (-0.787, 4.734, -2.361); moved by (0.000, 0.000, 0.000); force (0.005, -0.002, 0.001); work (0.000)
H18: at (0.344, 2.557, -3.013); moved by (0.000, 0.000, 0.000); force (0.001, -0.013, -0.029); work (0.000)
H19: at (1.304, 3.491, -1.907); moved by (0.000, 0.000, 0.000); force (-0.011, -0.008, -0.005); work (0.000)
H20: at (1.039, 1.923, -0.125); moved by (0.000, 0.000, 0.000); force (-0.006, -0.003, -0.003); work (0.000)
H21: at (-1.029, 1.031, -3.084); moved by (0.000, 0.000, 0.000); force (0.000, -0.008, 0.006); work (0.000)
H22: at (-0.848, -0.700, -2.754); moved by (0.000, 0.000, 0.000); force (-0.002, 0.008, 0.002); work (0.000)
H23: at (-2.117, 0.230, -1.972); moved by (0.000, 0.000, 0.000); force (-0.009, 0.000, 0.000); work (0.000)
H24: at (-1.952, -1.337, -0.400); moved by (0.000, 0.000, 0.000); force (-0.007, -0.001, -0.007); work (0.000)
H25: at (-1.666, -3.081, 1.311); moved by (0.000, 0.000, 0.000); force (-0.008, -0.006, 0.006); work (0.000)
H26: at (1.780, -2.794, 3.979); moved by (-0.017, -0.072, -0.046); force (0.679, 3.019, 1.874); work (0.158)
H27: at (2.428, -3.851, 2.801); moved by (0.000, 0.000, 0.000); force (-0.002, -0.085, -0.034); work (0.000)
H28: at (1.432, -4.457, 4.141); moved by (0.000, 0.000, 0.000); force (0.000, -0.065, -0.034); work (0.000)
H29: at (2.322, -1.708, 2.038); moved by (0.000, 0.000, 0.000); force (-0.012, 0.002, -0.004); work (0.000)
H30: at (2.042, 0.010, 0.331); moved by (0.000, 0.000, 0.000); force (-0.013, -0.017, 0.006); work (0.000)

Sum of the work: 0.158 eV. Energy above the relaxed shape: 0.143 eV

CS(=O)(=O)C(=C=O)Cc1ccc(C(F)(F)F)cc1

C1: at (0.469, 2.035, -1.381); moved by (0.000, 0.000, 0.000); force (-0.025, 0.010, 0.032); work (0.000)
S2: at (-1.206, 1.886, -1.918); moved by (0.000, 0.000, 0.000); force (0.038, -0.005, -0.026); work (0.000)
O3: at (-1.663, 3.195, -2.277); moved by (0.000, 0.000, 0.000); force (-0.018, 0.017, 0.002); work (0.000)
O4: at (-1.267, 0.796, -2.846); moved by (0.000, 0.000, 0.000); force (-0.003, -0.011, 0.016); work (0.000)
C5: at (-2.102, 1.386, -0.506); moved by (0.000, 0.000, 0.000); force (-0.016, 0.004, -0.017); work (0.000)
C6: at (-2.774, 2.357, 0.090); moved by (0.000, 0.000, 0.000); force (-0.009, -0.030, -0.009); work (0.000)
O7: at (-3.365, 3.192, 0.623); moved by (0.000, 0.000, 0.000); force (0.000, 0.017, 0.013); work (0.000)
C8: at (-2.206, -0.072, -0.115); moved by (0.000, 0.000, 0.000); force (0.003, 0.036, -0.008); work (0.000)
C9: at (-0.874, -0.648, 0.297); moved by (0.000, 0.000, 0.000); force (-0.122, 0.999, 1.747); work (0.000)
C10: at (-0.309, -0.310, 1.527); moved by (0.000, 0.000, 0.000); force (-1.511, -0.107, -1.664); work (0.000)
C11: at (0.939, -0.793, 1.888); moved by (0.000, 0.000, 0.000); force (-1.895, 4.343, 6.558); work (0.000)
C12: at (1.800, -1.517, 1.379); moved by (0.165, 0.105, 0.368); force (-5.154, -4.712, -14.048); work (3.257)
C13: at (3.009, -2.095, 1.383); moved by (0.000, 0.000, 0.000); force (5.063, -0.750, 2.595); work (0.000)
F14: at (3.101, -2.376, 2.688); moved by (0.000, 0.000, 0.000); force (1.778, -1.306, 1.852); work (0.000)
F15: at (3.364, -3.191, 0.710); moved by (0.000, 0.000, 0.000); force (-0.889, 0.593, -0.038); work (0.000)
F16: at (3.935, -1.160, 1.123); moved by (0.000, 0.000, 0.000); force (0.854, -0.031, -0.472); work (0.000)
C17: at (1.084, -1.969, -0.214); moved by (0.000, 0.000, 0.000); force (0.347, 1.224, 2.318); work (0.000)
C18: at (-0.171, -1.481, -0.567); moved by (0.000, 0.000, 0.000); force (2.096, -1.092, 0.093); work (0.000)
H19: at (0.528, 2.830, -0.642); moved by (0.000, 0.000, 0.000); force (0.001, -0.015, -0.012); work (0.000)
H20: at (0.802, 1.085, -0.973); moved by (0.000, 0.000, 0.000); force (0.014, -0.011, -0.001); work (0.000)
H21: at (1.043, 2.291, -2.269); moved by (0.000, 0.000, 0.000); force (0.005, 0.009, -0.018); work (0.000)
H22: at (-2.922, -0.165, 0.701); moved by (0.000, 0.000, 0.000); force (-0.002, -0.003, 0.007); work (0.000)
H23: at (-2.600, -0.625, -0.967); moved by (0.000, 0.000, 0.000); force (-0.002, -0.003, -0.005); work (0.000)
H24: at (-0.850, 0.338, 2.206); moved by (0.000, 0.000, 0.000); force (0.133, -0.063, -0.002); work (0.000)
H25: at (1.370, -0.537, 2.846); moved by (0.000, 0.000, 0.000); force (-0.837, 0.996, 1.039); work (0.000)
H26: at (1.627, -2.614, -0.889); moved by (0.000, 0.000, 0.000); force (0.120, -0.038, 0.111); work (0.000)
H27: at (-0.597, -1.731, -1.529); moved by (0.000, 0.000, 0.000); force (0.029, -0.069, -0.065); work (0.000)

Sum of the work: 3.257 eV. Energy above the relaxed shape: 4.055 eV